**Conformers of CS(=O)(=O)c1nnsc1S(=O)(=O)c1c(C(N)=O)nc(CN)n1CO (computed, isolated molecules, atoms numbered as in the SMILES, hydrogens last, ±0.004 eV)**

conformer: shape | relative energy (eV)
1: C1-S2-C5-N6 -31°; S8-C9-S10-O11 -127°; C9-S10-C13-C14 -66°; C13-C14-C15-N16 -174°; C14-C15-N16-H28 -178°; hydrogen bond O24-H···O11 2.10 Å | 0.000
2: C1-S2-C5-N6 -90°; S8-C9-S10-O11 -2°; C9-S10-C13-C14 61°; C13-C14-C15-N16 177°; C14-C15-N16-H28 178°; hydrogen bond O24-H···O12 2.09 Å | 0.000
3: C1-S2-C5-N6 -49°; S8-C9-S10-O11 -122°; C9-S10-C13-C14 -50°; C13-C14-C15-N16 -179°; C14-C15-N16-H28 177°; hydrogen bond N21-H···O24 2.26 Å; hydrogen bond O24-H···O4 1.98 Å | 0.003
4: C1-S2-C5-N6 -27°; S8-C9-S10-O11 0°; C9-S10-C13-C14 -65°; C13-C14-C15-N16 -174°; C14-C15-N16-H28 -2°; hydrogen bond O24-H···O12 2.07 Å | 0.032
5: C1-S2-C5-N6 -37°; S8-C9-S10-O11 4°; C9-S10-C13-C14 -61°; C13-C14-C15-N16 -175°; C14-C15-N16-H28 -2°; hydrogen bond O24-H···O12 2.03 Å | 0.044